## Calculated conformers (gas phase, atoms numbered as in the SMILES, hydrogens last, ±0.4 kJ/mol)

### Cc1ccc(CC(=O)/N=C\[C@@H]2CO2)cc1

conformer  shape                                                                        relative energy (kJ/mol)
1          C4-C5-C6-C7 -78°; C5-C6-C7-O8 108°; C6-C7-N9-C10 102°; N9-C10-C11-C12 -136°  0.0
2          C4-C5-C6-C7 99°; C5-C6-C7-O8 108°; C6-C7-N9-C10 102°; N9-C10-C11-C12 -135°   0.1

### Cc1ccc(CC(=O)/N=C/C=O)cc1

conformer  shape                                                                          relative energy (kJ/mol)
1          C4-C5-C6-C7 -105°; C5-C6-C7-O8 -109°; C6-C7-N9-C10 -97°; N9-C10-C11-O12 -179°  0.0
2          C4-C5-C6-C7 107°; C5-C6-C7-O8 110°; C6-C7-N9-C10 97°; N9-C10-C11-O12 179°      0.0
3          C4-C5-C6-C7 -68°; C5-C6-C7-O8 110°; C6-C7-N9-C10 97°; N9-C10-C11-O12 178°      0.0
4          C4-C5-C6-C7 69°; C5-C6-C7-O8 -92°; C6-C7-N9-C10 129°; N9-C10-C11-O12 178°      6.4

### Cc1ccc(CC(=O)/N=C\C=O)cc1

conformer  shape                                                                      relative energy (kJ/mol)
1          C4-C5-C6-C7 94°; C5-C6-C7-O8 105°; C6-C7-N9-C10 99°; N9-C10-C11-O12 -177°  0.0
2          C4-C5-C6-C7 95°; C5-C6-C7-O8 103°; C6-C7-N9-C10 99°; N9-C10-C11-O12 -178°  0.1